## Conformers, calculated (gas phase, atoms numbered as in the SMILES, hydrogens last, ±0.004 eV)

### C[C@@H]1C[C@@H]1[C@H]1CO1

conformer	shape	ΔE (eV)
1	C3-C4-C5-C6 128°	0.000
2	C3-C4-C5-C6 5°	0.036

### COC(=O)/C(=N/c1cnc(P(C)C)cn1)[C@@H]1COCN(C(N)=O)C1

conformer	shape	ΔE (eV)
1	C1-O2-C3-O4 2°; O2-C3-C5-N6 42°; C5-N6-C7-C8 -115°; N9-C10-P11-C12 -45°; C3-C5-C16-C17 36°	0.000
2	C1-O2-C3-O4 -2°; O2-C3-C5-N6 61°; C5-N6-C7-C8 135°; N9-C10-P11-C12 -27°; C3-C5-C16-C17 113°; hydrogen bond N22-H···O4 2.08 Å	0.029
3	C1-O2-C3-O4 2°; O2-C3-C5-N6 42°; C5-N6-C7-C8 -106°; N9-C10-P11-C12 -161°; C3-C5-C16-C17 39°	0.097
4	C1-O2-C3-O4 -6°; O2-C3-C5-N6 105°; C5-N6-C7-C8 -126°; N9-C10-P11-C12 46°; C3-C5-C16-C17 34°	0.107
5	C1-O2-C3-O4 0°; O2-C3-C5-N6 -86°; C5-N6-C7-C8 148°; N9-C10-P11-C12 -49°; C3-C5-C16-C17 25°	0.130